## Geometry (calculated, gas phase, Å, at the energy minimum)

45
C14H21N4O5P
H -1.890 -1.189 -0.898
C -2.309 0.849 0.821
H 2.319 3.676 0.412
H 3.741 -0.660 1.450
H -3.969 -0.365 2.420
H 1.338 1.181 2.492
N -1.547 -2.511 -2.903
H -0.000 -0.774 2.049
N -1.265 -2.476 -5.274
C -0.245 -0.316 -0.035
N -1.203 -1.395 -0.183
H 4.027 3.247 0.412
H -3.055 -2.309 -4.285
H -3.272 0.449 3.852
H 3.092 3.165 1.923
H -4.139 1.391 2.605
H 4.876 0.651 1.158
C -3.494 0.538 2.794
H 0.666 -2.661 -5.983
C 0.636 -2.717 -3.843
H 0.412 -0.217 -0.906
O -1.431 3.525 1.218
O -2.229 0.732 2.150
C -0.239 -2.658 -2.753
C 0.059 -2.621 -5.088
N -0.001 1.780 0.986
H 1.436 -1.168 1.078
C 1.133 0.970 1.443
C 3.057 3.005 0.846
P 2.661 1.270 0.408
C 3.869 0.420 1.503
C 0.625 -0.454 1.215
C -1.987 -2.430 -4.167
O 0.452 3.423 2.456
O -3.327 0.759 0.187
H 0.055 4.248 2.757
C -0.409 2.951 1.523
C -0.642 -2.677 -0.408
H -0.023 -2.979 0.431
O 0.288 -2.757 -1.528
H 3.771 0.743 2.541
H 1.698 -2.834 -3.697
C -0.949 1.040 0.169
H -1.442 -3.392 -0.575
H -1.141 1.546 -0.775
SMILES: COC(=O)[C@@H]1[C@H](NCOc2ccncn2)C[C@@H](P(C)C)N1C(=O)O

45
C14H21N4O5P
O -1.281 0.503 -3.894
H 1.554 1.995 5.008
H 1.327 -2.878 2.818
C -1.247 -1.211 0.549
O -0.678 2.902 1.239
P 0.371 -1.082 1.519
C 0.375 2.490 3.292
C 2.572 1.825 1.956
H -2.654 -0.649 -2.114
H 0.221 -3.534 1.579
N -0.555 1.585 -0.799
H 1.435 -2.289 -0.344
H -1.788 -2.033 1.022
H -1.493 3.394 -0.527
N 2.640 1.725 3.271
C -1.765 0.785 -0.751
H 1.707 -0.540 -0.464
O -1.282 -2.848 -2.661
C 1.518 2.069 3.929
C 0.429 2.535 1.895
O -0.775 -3.720 -0.640
H 0.295 3.428 -0.503
N 1.523 2.215 1.219
H -2.583 1.436 -1.057
H -0.412 -2.781 3.063
C 1.291 0.000 -3.896
H 3.462 1.559 1.400
C 0.374 -2.740 2.309
C -1.664 -0.406 -1.725
H -0.525 2.761 3.822
H 2.596 -1.481 0.733
H 2.292 -0.327 -3.638
N -1.154 -1.487 -0.890
H -1.873 0.702 1.437
H 0.948 -0.489 -4.804
C -0.592 2.872 -0.217
C 1.636 -1.381 0.224
H 0.290 1.090 -0.551
O 0.465 -0.380 -2.790
C -0.819 -0.050 -2.931
H 1.258 1.078 -4.034
H -1.166 -3.779 -2.878
C -2.083 0.076 0.574
H -3.144 -0.183 0.580
C -1.046 -2.759 -1.329
SMILES: COC(=O)[C@@H]1[C@H](NCOc2ccncn2)C[C@H](P(C)C)N1C(=O)O

28
C11H11NO5
C -1.241 -0.717 -3.657
H 2.667 4.648 1.728
C -2.468 -0.810 -3.001
C -1.396 -1.853 -1.119
H -1.179 -0.275 -4.640
H 0.743 -2.130 -1.301
C -0.101 -1.198 -3.032
C -0.165 -1.769 -1.761
H -0.807 -3.337 1.705
C 0.536 -1.769 1.238
H 0.858 -1.132 -3.528
C 0.126 1.564 1.708
H -0.942 1.622 1.533
H 3.864 3.644 2.594
O 0.214 3.874 2.132
H -3.365 -0.439 -3.475
C -0.444 -2.847 0.803
O -1.583 -2.387 0.128
H 2.454 4.321 3.457
C -2.549 -1.373 -1.739
N 0.790 0.479 1.648
O -0.096 -0.561 1.314
O 2.132 2.699 2.201
C 2.819 3.917 2.517
O 1.678 -1.982 1.503
H 0.122 -3.575 0.220
C 0.823 2.838 2.037
H -3.490 -1.452 -1.214
SMILES: COC(=O)/C=N/OC(=O)COc1ccccc1

9
C3H2ClNO2
H -2.099 -0.318 1.117
H 2.175 1.447 -0.743
O 1.432 1.743 -0.207
C -0.425 -1.098 -0.151
C -1.167 -0.256 0.592
O -0.487 0.948 0.632
N 0.728 -0.467 -0.598
Cl -0.764 -2.715 -0.547
C 0.606 0.715 -0.095
SMILES: Oc1nc(Cl)co1